## Proton affinities (computed, gas phase, 298.15 K, ±2 kJ/mol)

### CS(=O)(=O)CNC(=O)C(N)C(N)=O

ion formed                        atom  proton affinity (kJ/mol)
CS(=O)(=O)CNC(=O)C([NH3+])C(N)=O  N     913.5
CS(=O)(=O)CNC(=O)C(N)C(N)=[OH+]   O     905.6
CS(=O)(=O)CNC(=[OH+])C(N)C(N)=O   O     895.6

### CS(=O)(=O)CNC(=O)C(N)C=O

ion formed                     atom  proton affinity (kJ/mol)
CS(=O)(=O)CNC(=O)C([NH3+])C=O  N     895.4
CS(=O)(=O)CNC(=[OH+])C(N)C=O   O     876.2
CS(=O)(=[OH+])CNC(=O)C(N)C=O   O     830.0